Calculated torsional profiles (isolated molecules, the rest relaxed at each angle, atoms numbered as in the SMILES, hydrogens last, ±0.1 kcal/mol)

C[C@@](O)(Br)C#N

| C1-C2-O3-H10 angle (degrees) | torsional energy (kcal/mol) |
| --- | --- |
| 0 | 3.7 |
| 60 | 1.7 |
| 120 | 3.0 |
| 180 | 0.0 |
| 240 | 3.1 |
| 300 | 4.2 |

C=C(C)CC[SiH3]

| C1-C2-C4-C5 angle (degrees) | torsional energy (kcal/mol) |
| --- | --- |
| 0 | 0.0 |
| 60 | 2.2 |
| 120 | 0.3 |
| 180 | 3.6 |
| 240 | 0.3 |
| 300 | 2.2 |

CO[C@@H]1C(=O)OC[C@@H]1C(C)C

| C7-C8-C9-C10 angle (degrees) | torsional energy (kcal/mol) |
| --- | --- |
| 0 | 9.5 |
| 60 | 0.6 |
| 120 | 4.1 |
| 180 | 2.5 |
| 240 | 6.2 |
| 300 | 1.3 |

NC(=O)C1=CC(=O)OC1=O

| N1-C2-C4-C5 angle (degrees) | torsional energy (kcal/mol) |
| --- | --- |
| 0 | 8.7 |
| 60 | 7.0 |
| 120 | 4.9 |
| 180 | 0.0 |
| 240 | 4.9 |
| 300 | 7.0 |